# Calculated tautomers (gas phase, 298.15 K, ±0.018 to 0.04 eV)

{"tautomer_a": "NC(O)=C1CCCC(S(=O)(=O)Nc2cccnn2)SC1", "tautomer_b": "NC(=O)C1CCCC(S(=O)(=O)Nc2cccnn2)SC1", "delta_h_a_to_b_ev": -1.026, "delta_g_a_to_b_ev": -1.045, "b_at_equilibrium": ">99"}
{"tautomer_a": "N=C(O)C1CCCC(S(=O)(=O)N=c2cccn[nH]2)SC1", "tautomer_b": "NC(=O)C1CCCC(S(=O)(=O)Nc2cccnn2)SC1", "delta_h_a_to_b_ev": -0.512, "delta_g_a_to_b_ev": -0.542, "b_at_equilibrium": ">99"}
{"tautomer_a": "N=C(O)C1CCCC(S(=O)(=O)Nc2cccnn2)SC1", "tautomer_b": "NC(=O)C1CCCC(S(=O)(=O)Nc2cccnn2)SC1", "delta_h_a_to_b_ev": -0.690, "delta_g_a_to_b_ev": -0.731, "b_at_equilibrium": ">99"}
{"tautomer_a": "NC(=O)C1CCCC(S(=O)(=O)N=c2cccn[nH]2)SC1", "tautomer_b": "NC(=O)C1CCCC(S(=O)(=O)Nc2cccnn2)SC1", "delta_h_a_to_b_ev": 0.013, "delta_g_a_to_b_ev": -0.018, "b_at_equilibrium": 67}
{"tautomer_a": "OC(CF)=NCC1CC1", "tautomer_b": "O=C(CF)NCC1CC1", "delta_h_a_to_b_ev": -0.707, "delta_g_a_to_b_ev": -0.706, "b_at_equilibrium": ">99"}
{"tautomer_a": "OC(=CF)NCC1CC1", "tautomer_b": "O=C(CF)NCC1CC1", "delta_h_a_to_b_ev": -1.229, "delta_g_a_to_b_ev": -1.229, "b_at_equilibrium": ">99"}
{"tautomer_a": "OC(O)=Cc1ccco1", "tautomer_b": "2-carboxymethylfuran (O=C(O)Cc1ccco1)", "delta_h_a_to_b_ev": -0.707, "delta_g_a_to_b_ev": -0.734, "b_at_equilibrium": ">99"}
{"tautomer_a": "CS(=O)(=O)c1cccc(NC(O)=CCN)c1", "tautomer_b": "CS(=O)(=O)c1cccc(NC(=O)CCN)c1", "delta_h_a_to_b_ev": -0.960, "delta_g_a_to_b_ev": -0.959, "b_at_equilibrium": ">99"}
{"tautomer_a": "CS(=O)(=O)c1cccc(N=C(O)CCN)c1", "tautomer_b": "CS(=O)(=O)c1cccc(NC(=O)CCN)c1", "delta_h_a_to_b_ev": -0.479, "delta_g_a_to_b_ev": -0.491, "b_at_equilibrium": ">99"}
{"tautomer_a": "N#CCC1=C(O)CCC1", "tautomer_b": "N#CCC1CCCC1=O", "delta_h_a_to_b_ev": -0.490, "delta_g_a_to_b_ev": -0.474, "b_at_equilibrium": ">99"}
{"tautomer_a": "N#CCC1CCC=C1O", "tautomer_b": "N#CCC1CCCC1=O", "delta_h_a_to_b_ev": -0.487, "delta_g_a_to_b_ev": -0.498, "b_at_equilibrium": ">99"}
{"tautomer_a": "CP(C)C=C(O)SCC(C)(C)C", "tautomer_b": "CP(C)CC(=O)SCC(C)(C)C", "delta_h_a_to_b_ev": -0.734, "delta_g_a_to_b_ev": -0.728, "b_at_equilibrium": ">99"}